# Bonds broken and formed (computed, isolated molecules, 298.15 K, bond dissociation enthalpies in kJ/mol, ±1.9 kJ/mol)

Oc1csc(Cl)n1 + hydrogen bromide, Br -> Clc1nc(Br)cs1 + water, O
Broken: C-O in Oc1csc(Cl)n1 483.3, Br-H in hydrogen bromide, Br 364.7
Formed: C-Br in Clc1nc(Br)cs1 341.8, O-H in water, O 496.4
ΔH = 848.0 - 838.2 = 9.8 kJ/mol